## Computed electron affinities of radicals (gas phase, 298.15 K, ±0.03 eV)

radical: anion; electron affinity (eV)
[NH]C1CCC(C(F)(F)F)C1: [NH-]C1CCC(C(F)(F)F)C1; 1.229
[CH2]C(=O)Nc1ccc2cccc(OC(C)=O)c2c1: [CH2-]C(=O)Nc1ccc2cccc(OC(C)=O)c2c1; 2.173
C=COC(=O)[CH]c1cccs1: C=COC(=O)[CH-]c1cccs1; 2.196
COCC1=CC=C[N]1: COCc1ccc[n-]1; 2.307
[CH2]C(=O)Oc1cccc2ccc(NC(C)=O)cc12: [CH2-]C(=O)Oc1cccc2ccc(NC(C)=O)cc12; 2.451
CS(=O)(=O)[C]1CCN(C(F)(F)F)C(=O)C1: CS(=O)(=O)[C-]1CCN(C(F)(F)F)C(=O)C1; 2.469
[CH2]C(=O)C(Cc1ccc(C#N)cc1)(OC)OC: [CH2-]C(=O)C(Cc1ccc(C#N)cc1)(OC)OC; 2.574
CS(=O)(=O)C1[CH]C(=O)N(C(F)(F)F)CC1: CS(=O)(=O)C1[CH-]C(=O)N(C(F)(F)F)CC1; 2.773
[CH2]S(=O)(=O)C1CCN(C(F)(F)F)C(=O)C1: [CH2-]S(=O)(=O)C1CCN(C(F)(F)F)C(=O)C1; 2.855
CC(=O)[N]c1ccc2cccc(OC(C)=O)c2c1: CC(=O)[N-]c1ccc2cccc(OC(C)=O)c2c1; 2.927
[C]#Cc1cccc2ccc(Cl)cc12: [C-]#Cc1cccc2ccc(Cl)cc12; 3.402
CC#CCC([O])(C#N)OC: CC#CCC([O-])(C#N)OC; 3.535